## Computed deprotonation enthalpies (gas phase, 298.15 K, machine-learned potential, ±2 kJ/mol)

### CSc1ccc(C(=O)O)cc1C=O

{"ion_formed": "CSc1ccc(C(=O)[O-])cc1C=O", "atom": "O", "deprotonation_enthalpy_kj_per_mol": 1396}

### CSc1ccc(C(C)=O)cc1C(C)=O

{"ion_formed": "[CH2-]C(=O)c1cc(C(C)=O)ccc1SC", "atom": "C", "deprotonation_enthalpy_kj_per_mol": 1474}
{"ion_formed": "[CH2-]C(=O)c1ccc(SC)c(C(C)=O)c1", "atom": "C", "deprotonation_enthalpy_kj_per_mol": 1482}